Electron affinities of radicals, computed (gas phase, 298.15 K, ±0.02 eV)

radical: anion, electron affinity (eV)
- COC(=O)COC(=O)[C](N)SC: COC(=O)COC(=O)[C-](N)SC, 1.437
- C=C[CH]C(=O)NCC(C)=O: C=C[CH-]C(=O)NCC(C)=O, 1.679
- COC(=O)[CH]OC(=O)C(N)SC: COC(=O)[CH-]OC(=O)C(N)SC, 2.056
- [CH2]C(=O)CNC(=O)CC=C: C=CCC(=O)NCC([CH2-])=O, 2.404
- C=CCC(=O)[N]CC(C)=O: C=CCC(=O)[N-]CC(C)=O, 3.251